**Conformers (calculated, isolated molecules, atoms numbered as in the SMILES, hydrogens last, ±0.4 kJ/mol)**

**C=C(C)/C(CC1CCC1)=N/O**

| conformer | shape | relative energy (kJ/mol) |
| --- | --- | --- |
| 1 | C1-C2-C4-C5 2°; C2-C4-C5-C6 81°; C4-C5-C6-C7 177°; C4-N10-O11-H26 -178° | 0.00 |
| 2 | C1-C2-C4-C5 -1°; C2-C4-C5-C6 -99°; C4-C5-C6-C7 69°; C4-N10-O11-H26 179° | 0.82 |
| 3 | C1-C2-C4-C5 0°; C2-C4-C5-C6 91°; C4-C5-C6-C7 -55°; C4-N10-O11-H26 -178° | 2.60 |
| 4 | C1-C2-C4-C5 0°; C2-C4-C5-C6 102°; C4-C5-C6-C7 -170°; C4-N10-O11-H26 -178° | 4.36 |

**C=C(C)/C(CS(C)(=O)=O)=N/O**

| conformer | shape | relative energy (kJ/mol) |
| --- | --- | --- |
| 1 | C1-C2-C4-C5 -8°; C2-C4-C5-S6 88°; C4-C5-S6-C7 57°; C4-N10-O11-H22 -176° | 0.00 |
| 2 | C1-C2-C4-C5 -7°; C2-C4-C5-S6 84°; C4-C5-S6-C7 142°; C4-N10-O11-H22 179° | 9.20 |
| 3 | C1-C2-C4-C5 135°; C2-C4-C5-S6 97°; C4-C5-S6-C7 61°; C4-N10-O11-H22 -177° | 14.74 |

**C=C(C)/C(C[Si](C)(C)C)=N\O**

| conformer | shape | relative energy (kJ/mol) |
| --- | --- | --- |
| 1 | C1-C2-C4-C5 59°; C2-C4-C5-Si6 73°; C4-C5-Si6-C7 169°; C4-N10-O11-H28 178° | 0.00 |
| 2 | C1-C2-C4-C5 68°; C2-C4-C5-Si6 179°; C4-C5-Si6-C7 62°; C4-N10-O11-H28 179° | 3.87 |
| 3 | C1-C2-C4-C5 112°; C2-C4-C5-Si6 122°; C4-C5-Si6-C7 76°; C4-N10-O11-H28 -178° | 8.89 |

**C=C(C)/C(Cc1ccc(C(F)(F)F)cc1)=N/O**

| conformer | shape | relative energy (kJ/mol) |
| --- | --- | --- |
| 1 | C1-C2-C4-C5 -4°; C2-C4-C5-C6 80°; C4-C5-C6-C7 -136°; C8-C9-C10-F11 116°; C4-N16-O17-H29 -177° | 0.00 |
| 2 | C1-C2-C4-C5 4°; C2-C4-C5-C6 -79°; C4-C5-C6-C7 -45°; C8-C9-C10-F11 151°; C4-N16-O17-H29 177° | 0.02 |
| 3 | C1-C2-C4-C5 -5°; C2-C4-C5-C6 80°; C4-C5-C6-C7 46°; C8-C9-C10-F11 0°; C4-N16-O17-H29 -178° | 0.18 |
| 4 | C1-C2-C4-C5 -4°; C2-C4-C5-C6 -97°; C4-C5-C6-C7 74°; C8-C9-C10-F11 100°; C4-N16-O17-H29 179° | 3.08 |

**C=C(C)/C(Cc1ccc(OC)cc1)=N/O**

| conformer | shape | relative energy (kJ/mol) |
| --- | --- | --- |
| 1 | C1-C2-C4-C5 -3°; C2-C4-C5-C6 79°; C4-C5-C6-C7 47°; C8-C9-O10-C11 180°; C4-N14-O15-H30 -178° | 0.00 |
| 2 | C1-C2-C4-C5 -5°; C2-C4-C5-C6 79°; C4-C5-C6-C7 46°; C8-C9-O10-C11 0°; C4-N14-O15-H30 -178° | 0.10 |

**C=C(C)/C(Cc1ccc(OC)cc1)=N\O**

| conformer | shape | relative energy (kJ/mol) |
| --- | --- | --- |
| 1 | C1-C2-C4-C5 69°; C2-C4-C5-C6 62°; C4-C5-C6-C7 76°; C8-C9-O10-C11 -179°; C4-N14-O15-H30 179° | 0.00 |
| 2 | C1-C2-C4-C5 71°; C2-C4-C5-C6 63°; C4-C5-C6-C7 75°; C8-C9-O10-C11 0°; C4-N14-O15-H30 179° | 0.35 |
| 3 | C1-C2-C4-C5 -71°; C2-C4-C5-C6 71°; C4-C5-C6-C7 -117°; C8-C9-O10-C11 -1°; C4-N14-O15-H30 -180° | 2.21 |